Vibrations, calculated (isolated molecules, harmonic)

**CO[C@H]1NC[C@@H]2CNC[C@H](P(C)C)[C@H]21, C10H21N2OP**

Frequencies (harmonic, cm-1): 47, 73, 99, 118, 132, 151, 170, 202, 214, 214, 219, 254, 269, 294, 320, 342, 361, 393, 434, 506, 518, 559, 581, 690, 697, 724, 774, 797, 820, 829, 855, 876, 900, 914, 931, 953, 967, 988, 996, 1017, 1074, 1086, 1105, 1130, 1136, 1149, 1160, 1172, 1178, 1184, 1196, 1216, 1244, 1284, 1302, 1308, 1316, 1330, 1332, 1357, 1361, 1370, 1383, 1393, 1409, 1414, 1446, 1460, 1466, 1472, 1474, 1484, 1486, 1494, 1496, 1501, 1525, 1528, 2981, 2990, 3003, 3005, 3010, 3016, 3022, 3026, 3031, 3034, 3077, 3080, 3085, 3102, 3109, 3114, 3132, 3140, 3140, 3509, 3591
Zero-point energy: 195.6 kcal/mol
Entropy at 298.15 K (vibrations below 60 cm^-1 counted as 60): 509.8 J/(mol K)
Rotational constants (GHz): 0.741, 0.566, 0.360

**CB(C)CCl, C3H8BCl**

Frequencies (harmonic, cm-1): 28, 76, 115, 178, 280, 318, 381, 612, 657, 687, 769, 851, 876, 963, 1107, 1155, 1199, 1273, 1332, 1344, 1420, 1461, 1463, 1469, 1473, 3017, 3020, 3049, 3078, 3080, 3098, 3116, 3128
Zero-point energy: 65.9 kcal/mol
Entropy at 298.15 K (vibrations below 60 cm^-1 counted as 60): 361.2 J/(mol K)
Rotational constants (GHz): 7.209, 2.089, 1.669

**FC(F)C1(C(F)(F)F)CCNCC1, C7H10F5N**

Frequencies (harmonic, cm-1): 44, 81, 112, 180, 187, 218, 273, 292, 306, 335, 356, 393, 423, 464, 507, 530, 577, 586, 614, 730, 772, 809, 826, 897, 941, 954, 990, 1055, 1078, 1088, 1111, 1134, 1166, 1185, 1191, 1206, 1229, 1241, 1273, 1303, 1336, 1362, 1369, 1382, 1395, 1402, 1437, 1447, 1482, 1489, 1498, 1515, 1527, 2997, 3013, 3056, 3070, 3088, 3093, 3109, 3118, 3126, 3541
Zero-point energy: 112.2 kcal/mol
Entropy at 298.15 K (vibrations below 60 cm^-1 counted as 60): 439.9 J/(mol K)
Rotational constants (GHz): 1.086, 0.724, 0.597

**O=C(/C=C/CCl)CCc1ccccc1, C12H13ClO**

Frequencies (harmonic, cm-1): 21, 38, 48, 60, 82, 102, 151, 183, 217, 308, 331, 357, 367, 412, 500, 528, 541, 562, 628, 674, 714, 729, 767, 782, 791, 850, 864, 916, 935, 965, 981, 990, 1000, 1007, 1019, 1028, 1050, 1098, 1111, 1150, 1172, 1184, 1199, 1213, 1233, 1265, 1280, 1314, 1332, 1333, 1354, 1366, 1378, 1487, 1488, 1492, 1499, 1533, 1632, 1654, 1692, 1725, 3053, 3065, 3087, 3104, 3121, 3154, 3164, 3169, 3173, 3185, 3190, 3195, 3206
Zero-point energy: 138.0 kcal/mol
Entropy at 298.15 K (vibrations below 60 cm^-1 counted as 60): 495.6 J/(mol K)
Rotational constants (GHz): 0.671, 0.457, 0.331

**CC(=O)NC1C=COC=C1, C7H9NO2**

Frequencies (harmonic, cm-1): 18, 47, 70, 92, 196, 292, 325, 410, 453, 496, 528, 615, 628, 643, 663, 774, 789, 898, 934, 950, 956, 987, 1002, 1021, 1048, 1059, 1114, 1135, 1235, 1261, 1305, 1350, 1372, 1406, 1409, 1448, 1479, 1494, 1531, 1676, 1732, 1744, 3056, 3079, 3136, 3156, 3202, 3206, 3235, 3238, 3632
Zero-point energy: 96.5 kcal/mol
Entropy at 298.15 K (vibrations below 60 cm^-1 counted as 60): 410.8 J/(mol K)
Rotational constants (GHz): 3.397, 0.731, 0.691

**C(=N/c1ncns1)/[C@H]1CCCCN1, C8H12N4S**

Frequencies (harmonic, cm-1): 34, 55, 74, 121, 156, 237, 252, 294, 330, 409, 436, 456, 502, 544, 562, 583, 622, 696, 779, 786, 818, 850, 860, 884, 892, 925, 930, 961, 974, 1018, 1077, 1092, 1129, 1158, 1170, 1179, 1186, 1215, 1241, 1284, 1303, 1305, 1331, 1345, 1371, 1382, 1387, 1391, 1417, 1444, 1481, 1490, 1499, 1511, 1517, 1524, 1704, 2940, 2942, 3026, 3031, 3041, 3081, 3086, 3090, 3095, 3126, 3227, 3505
Zero-point energy: 129.2 kcal/mol
Entropy at 298.15 K (vibrations below 60 cm^-1 counted as 60): 444.9 J/(mol K)
Rotational constants (GHz): 1.595, 0.389, 0.356